Acidities of C#CCOC(=N)CC=C, computed (isolated molecules, 298.15 K, ±0.02 eV):

{"ion_formed": "[C-]#CCOC(=N)CC=C", "atom": "C", "deprotonation_enthalpy_ev": 16.086}